Vibrations (calculated, isolated molecules, harmonic):

CCc1nc2c(nc1C(=O)C[C@H](N)OC(F)(F)F)NCCC2, C13H17F3N4O2

Vibrational wavenumbers, cm⁻¹: 18, 21, 27, 51, 63, 70, 79, 95, 126, 136, 159, 188, 217, 229, 243, 274, 301, 323, 334, 345, 378, 394, 410, 445, 448, 462, 485, 500, 508, 520, 531, 590, 605, 632, 643, 665, 694, 704, 723, 744, 782, 802, 803, 816, 859, 881, 901, 937, 968, 980, 986, 1003, 1014, 1048, 1083, 1090, 1102, 1122, 1140, 1161, 1194, 1205, 1208, 1233, 1243, 1253, 1256, 1298, 1305, 1310, 1324, 1336, 1347, 1361, 1363, 1379, 1390, 1403, 1427, 1435, 1444, 1464, 1468, 1478, 1486, 1493, 1506, 1512, 1517, 1535, 1599, 1621, 1674, 1751, 2988, 3034, 3041, 3054, 3067, 3077, 3102, 3103, 3111, 3114, 3127, 3133, 3138, 3145, 3532, 3611, 3630
Zero-point energy: 8.411 eV
Entropy at 298.15 K (vibrations below 60 cm^-1 counted as 60): 626.0 J/(mol K)
Rotational constants (GHz): 0.361, 0.187, 0.134

CCc1nc2c(nc1OC(F)(F)F)N(CO)CC2, C10H12F3N3O2

Vibrational wavenumbers, cm⁻¹: 17, 48, 54, 58, 76, 102, 118, 151, 179, 204, 232, 249, 274, 300, 332, 367, 407, 426, 439, 478, 499, 523, 546, 553, 624, 640, 664, 706, 712, 730, 750, 794, 803, 844, 875, 927, 955, 989, 998, 1044, 1069, 1075, 1083, 1096, 1156, 1188, 1203, 1212, 1217, 1237, 1252, 1271, 1290, 1306, 1314, 1324, 1355, 1369, 1407, 1409, 1414, 1426, 1465, 1484, 1489, 1497, 1508, 1511, 1518, 1538, 1625, 1646, 3027, 3042, 3053, 3064, 3076, 3108, 3117, 3122, 3129, 3132, 3142, 3813
Zero-point energy: 6.228 eV
Entropy at 298.15 K (vibrations below 60 cm^-1 counted as 60): 545.4 J/(mol K)
Rotational constants (GHz): 0.557, 0.344, 0.237

CCc1nc[nH]c1[C@H](CO)O[C@H](C)Cc1ccccc1, C16H22N2O2

Vibrational wavenumbers, cm⁻¹: 16, 28, 44, 54, 65, 78, 88, 110, 147, 151, 173, 203, 219, 227, 234, 259, 288, 331, 342, 355, 403, 412, 441, 456, 474, 510, 550, 599, 604, 623, 628, 657, 710, 714, 747, 762, 784, 795, 827, 844, 861, 876, 903, 917, 937, 953, 960, 988, 993, 1005, 1009, 1019, 1035, 1049, 1064, 1068, 1095, 1107, 1111, 1117, 1133, 1161, 1168, 1173, 1198, 1217, 1232, 1242, 1270, 1277, 1318, 1322, 1328, 1337, 1341, 1360, 1370, 1379, 1392, 1404, 1410, 1411, 1414, 1433, 1480, 1481, 1486, 1487, 1496, 1502, 1503, 1507, 1513, 1528, 1532, 1631, 1635, 1653, 3019, 3030, 3035, 3035, 3039, 3040, 3041, 3074, 3090, 3114, 3114, 3120, 3122, 3130, 3162, 3167, 3182, 3193, 3204, 3258, 3625, 3784
Zero-point energy: 9.815 eV
Entropy at 298.15 K (vibrations below 60 cm^-1 counted as 60): 601.1 J/(mol K)
Rotational constants (GHz): 0.445, 0.301, 0.266

CCc1nc[nH]c1/C(F)=C/S(N)(=O)=O, C7H10FN3O2S

Vibrational wavenumbers, cm⁻¹: 25, 58, 65, 67, 114, 154, 174, 195, 221, 274, 292, 317, 330, 376, 406, 465, 511, 518, 538, 548, 606, 624, 665, 686, 744, 770, 794, 809, 825, 848, 894, 954, 980, 1023, 1060, 1090, 1091, 1128, 1179, 1200, 1262, 1269, 1297, 1340, 1363, 1398, 1416, 1432, 1486, 1492, 1504, 1509, 1524, 1591, 1609, 1697, 3040, 3051, 3099, 3119, 3131, 3248, 3267, 3543, 3665, 3668
Zero-point energy: 4.937 eV
Entropy at 298.15 K (vibrations below 60 cm^-1 counted as 60): 496.5 J/(mol K)
Rotational constants (GHz): 1.138, 0.366, 0.300

CCc1nc[nH]c1[P@](C)COC[C@@H](O)C(=O)OC, C11H19N2O4P

Vibrational wavenumbers, cm⁻¹: 21, 25, 35, 50, 73, 84, 85, 110, 136, 141, 152, 160, 171, 184, 195, 214, 231, 239, 276, 290, 318, 364, 377, 396, 414, 437, 466, 477, 544, 628, 663, 684, 700, 726, 741, 750, 772, 799, 840, 847, 881, 910, 936, 956, 992, 1004, 1023, 1034, 1055, 1094, 1106, 1117, 1145, 1153, 1159, 1185, 1213, 1222, 1236, 1262, 1272, 1277, 1306, 1309, 1318, 1328, 1343, 1353, 1360, 1409, 1423, 1460, 1464, 1468, 1475, 1485, 1488, 1490, 1498, 1502, 1504, 1507, 1520, 1526, 1581, 1787, 2988, 2998, 3037, 3039, 3040, 3042, 3042, 3057, 3074, 3086, 3115, 3126, 3131, 3141, 3161, 3191, 3246, 3597, 3742
Zero-point energy: 8.295 eV
Entropy at 298.15 K (vibrations below 60 cm^-1 counted as 60): 623.0 J/(mol K)
Rotational constants (GHz): 0.622, 0.218, 0.176

CCc1nc[nH]n1, C4H7N3

Vibrational wavenumbers, cm⁻¹: 51, 167, 219, 350, 416, 534, 668, 679, 761, 803, 870, 972, 997, 1013, 1076, 1100, 1106, 1174, 1279, 1293, 1349, 1371, 1414, 1485, 1485, 1496, 1506, 1522, 1569, 3046, 3060, 3109, 3125, 3136, 3268, 3683
Zero-point energy: 3.171 eV
Entropy at 298.15 K (vibrations below 60 cm^-1 counted as 60): 335.5 J/(mol K)
Rotational constants (GHz): 7.088, 1.997, 1.710